**Enthalpies of isomers, calculated (isolated molecules, 298.15 K, ±0.3 kcal/mol)**

**C12H16O2S**

isomer	enthalpy above the lowest of these (kcal/mol)
CC(C)(C)[C@@H]1C(=O)OC[C@@H]1c1cccs1	2.5
CC(C)(C)[C@@H]1C(=O)OC[C@H]1c1cccs1	0.0

**C12H21BN6O4**

isomer	enthalpy above the lowest of these (kcal/mol)
CC(C)N1CN[C@@H]2CN([C@H](B(O)O)C(=O)c3nnon3)CC[C@H]21	7.1
CC(C)N1CN[C@@H]2CN([C@@H](B(O)O)C(=O)c3nnon3)CC[C@H]21	6.5
CC(C)N1CN[C@@H]2CN([C@@H](B(O)O)C(=O)c3nnon3)CC[C@@H]21	1.6
CC(C)N1CN[C@@H]2CN([C@H](B(O)O)C(=O)c3nnon3)CC[C@@H]21	0.0

**C4H8BrNO**

isomer	enthalpy above the lowest of these (kcal/mol)
Br[C@@H]1CCNCO1	2.7
N[C@@H]1CO[C@H](Br)C1	2.4
N[C@@H]1C[C@H](Br)CO1	0.0

**C6H11NO**

isomer	enthalpy above the lowest of these (kcal/mol)
C1CO[C@@H]2CN[C@@H]2C1	30.0
C1C[C@@H]2CCO[C@@H]2N1	8.6
CCC1(C(N)=O)CC1	0.0